## Reaction enthalpies from bond strengths, computed (isolated molecules, 298.15 K, bond dissociation enthalpies in kcal/mol, from a machine-learned potential, ±0.5 kcal/mol)

C=COC(=O)CBr + ammonia (N) → NCBr + C=COC=O
Broken: C-C in C=COC(=O)CBr 88.9, N-H in ammonia (N) 107.2
Formed: C-N in NCBr 90.1, C-H in C=COC=O 98.9
ΔH = 196.1 - 189.0 = 7.1 kcal/mol

C=COC(=O)CC1CC1 + methane (C) → COC(=O)CC1CC1 + ethylene (C=C)
Broken: O-C in C=COC(=O)CC1CC1 100.5, C-H in methane (C) 104.7
Formed: O-C in COC(=O)CC1CC1 87.3, C-H in ethylene (C=C) 110.5
ΔH = 205.2 - 197.8 = 7.4 kcal/mol

C=COC(=O)CC1CO1 + hydrogen peroxide (OO) → water (O) + C=C(O)OC(=O)CC1CO1
Broken: H-C in C=COC(=O)CC1CO1 113.0, O-O in hydrogen peroxide (OO) 50.1
Formed: H-O in water (O) 118.6, C-O in C=C(O)OC(=O)CC1CO1 114.4
ΔH = 163.1 - 233.0 = -69.9 kcal/mol

C=COC(=O)CCl + bromine (BrBr) → hydrogen bromide (Br) + O=C(CCl)OC=CBr
Broken: H-C in C=COC(=O)CCl 114.2, Br-Br in bromine (BrBr) 46.0
Formed: H-Br in hydrogen bromide (Br) 87.2, C-Br in O=C(CCl)OC=CBr 81.4
ΔH = 160.2 - 168.6 = -8.4 kcal/mol

C=COC(=O)CN + hydrogen sulfide (S) → NS + vinyl acetate (C=COC(C)=O)
Broken: N-C in C=COC(=O)CN 82.2, S-H in hydrogen sulfide (S) 90.9
Formed: N-S in NS 66.6, C-H in vinyl acetate (C=COC(C)=O) 98.3
ΔH = 173.1 - 164.9 = 8.2 kcal/mol

C=COC(=O)COC + methane (C) → dimethyl ether (COC) + vinyl acetate (C=COC(C)=O)
Broken: O-C in C=COC(=O)COC 78.9, C-H in methane (C) 104.7
Formed: O-C in dimethyl ether (COC) 83.5, C-H in vinyl acetate (C=COC(C)=O) 98.3
ΔH = 183.6 - 181.8 = 1.8 kcal/mol

C=COC(=O)CS + hydrogen fluoride (F) → O=C(F)CS + vinyl alcohol (C=CO)
Broken: C-O in C=COC(=O)CS 75.0, F-H in hydrogen fluoride (F) 136.3
Formed: C-F in O=C(F)CS 119.4, O-H in vinyl alcohol (C=CO) 85.5
ΔH = 211.3 - 204.9 = 6.4 kcal/mol